Computed geometry (gas phase, Å, at the energy minimum)

24
C7H11NO3S2
H 1.812 0.067 -0.108
H -1.978 1.798 -2.233
C 1.379 -2.561 1.651
S 0.260 1.643 -0.931
C 0.399 -0.510 2.083
H 2.090 -1.317 3.265
C -0.351 -0.913 1.011
N -2.271 1.112 -1.544
C -1.460 -0.150 0.362
O 0.162 2.327 0.330
H -1.733 0.672 1.023
H 1.779 0.142 -1.904
H -2.338 -0.782 0.217
O 0.178 2.400 -2.153
O -0.710 -0.563 -1.913
H -2.791 1.587 -0.819
H 0.249 0.444 2.567
C -1.134 0.427 -1.013
H -1.423 -0.655 -2.553
C 1.757 0.711 -0.981
H 2.547 1.458 -0.962
H 2.016 -3.427 1.701
C 1.397 -1.453 2.451
S 0.164 -2.456 0.451

Structure: CS(=O)(=O)[C@@](N)(O)Cc1cccs1